Calculated isomers (gas phase, 298.15 K)

C7H5NO4 (±0.5 kcal/mol):

isomer: ΔH relative to the lowest isomer listed (kcal/mol)
O=[N+]([O-])c1ccc(/C=[O+]\[O-])cc1: 184.7
O=C(O)c1cccc([N+](=O)[O-])c1: 72.2
COc1cc(C#N)c(C(=O)O)o1: 46.5
O=C(O)c1ccc(C(=O)O)nc1: 0.0

C7H14O3 (±0.2 kcal/mol):

COO[C@H]1CCC[C@H]1OC: 1.9
COO[C@H]1CCC[C@@H]1OC: 0.0

C17H21N3O2 (±0.9 kcal/mol):

O=C(Nc1ccccc1)[C@H](CN1CCCCC1)c1cnoc1: 52.2
O[C@H](c1ccco1)[C@H]1CCC[C@@H]2NCCc3cncnc3[C@H]12: 37.1
CC(C)C1(N(C)C(=O)c2cc(C#N)cc(C(N)=O)c2)CCC1: 27.1
CCc1cc(C(C)C)nc(C)c1Oc1cccc(C(N)=O)n1: 0.0